A relaxed molecule, computed positions (Å). Atoms in the order of the SMILES, hydrogens last

# C[S@](=O)[C@H](c1ccccc1)c1cccs1

C1: at (0.221, -3.272, 0.420)
S2: at (0.278, -2.063, -0.906)
O3: at (1.712, -1.729, -1.088)
C4: at (-0.523, -0.674, 0.022)
C5: at (-0.718, 0.487, -0.923)
C6: at (0.356, 1.076, -1.594)
C7: at (0.138, 2.152, -2.445)
C8: at (-1.145, 2.656, -2.633)
C9: at (-2.217, 2.071, -1.970)
C10: at (-2.003, 0.989, -1.123)
C11: at (0.222, -0.346, 1.274)
C12: at (1.521, 0.058, 1.433)
C13: at (1.876, 0.234, 2.799)
C14: at (0.847, -0.042, 3.653)
S15: at (-0.559, -0.515, 2.800)
H16: at (0.802, -2.902, 1.262)
H17: at (0.668, -4.178, 0.020)
H18: at (-0.815, -3.458, 0.704)
H19: at (-1.507, -1.078, 0.275)
H20: at (1.350, 0.678, -1.468)
H21: at (0.974, 2.598, -2.965)
H22: at (-1.308, 3.496, -3.292)
H23: at (-3.218, 2.454, -2.111)
H24: at (-2.840, 0.537, -0.607)
H25: at (2.199, 0.197, 0.607)
H26: at (2.853, 0.551, 3.130)
H27: at (0.837, 0.017, 4.728)

Bonds of each atom but hydrogen, with their lengths:
C1: S2 1.795, H16 1.088, H17 1.087, H18 1.090
S2: C1 1.795, O3 1.484, C4 1.853
O3: S2 1.484
C4: S2 1.853, C5 1.510, C11 1.493, H19 1.093
C5: C4 1.510, C6 1.397, C10 1.394
C6: C5 1.397, C7 1.389, H20 1.078
C7: C6 1.389, C8 1.391, H21 1.081
C8: C7 1.391, C9 1.390, H22 1.080
C9: C8 1.390, C10 1.391, H23 1.081
C10: C5 1.394, C9 1.391, H24 1.082
C11: C4 1.493, C12 1.370, S15 1.723
C12: C11 1.370, C13 1.422, H25 1.078
C13: C12 1.422, C14 1.365, H26 1.079
C14: C13 1.365, S15 1.711, H27 1.077
S15: C11 1.723, C14 1.711